**Isomers (calculated, gas phase, 298.15 K)**

**C15H18ClNS2 (±1.2 kJ/mol)**

isomer: enthalpy above the lowest of these (kJ/mol)
Sc1cccc(/C=C/N2CCC[C@@H]3CCS[C@@H]32)c1Cl: 0.0
Sc1cccc(/C=C\N2CCC[C@@H]3CCS[C@@H]32)c1Cl: 15.5
Sc1cccc(/C=C/N2CCC[C@@H]3CCS[C@H]32)c1Cl: 29.8
Sc1cccc(/C=C\N2CCC[C@@H]3CCS[C@H]32)c1Cl: 30.8

**C9H14 (±1.7 kJ/mol)**

C/C=C/C=C/C=C/CC: 0.0
C=C/C=C/C=C/C(C)C: 4.3
C/C=C/C=C/C1CCC1: 43.1
C=C(C)C=C=CC(C)C: 56.6
C=CCC=C=CC(C)C: 88.6
CC(C)C=C=CC1CC1: 111.1

**C11H11NO3 (±3 kJ/mol)**

NC(=O)/C(O)=C/C(=O)Cc1ccccc1: 0.0
COc1cc2cccc(OC(C)=O)c2[nH]1: 52.5
CC(=O)CC(=O)CC(=O)c1ccncc1: 87.8

**C6H14N2O (±0.8 kJ/mol)**

CC(C)(C)/C(CN)=N/O: 0.0
CC(C)(C)/C(CN)=N\O: 14.1

**C11H11FS (±2 kJ/mol)**

Fc1ccc(C2=CCC[C@@H]2S)cc1: 0.0
Fc1ccc(/C(=C/S)C2CC2)cc1: 97.5
CS[C@@H]1C=C(c2ccc(F)cc2)C1: 99.6
Fc1ccc([C@@H]2C[C@H]2/C=C\S)cc1: 99.8
CS[C@@H]1[C@@H]2[C@@H](c3ccc(F)cc3)[C@H]12: 192.0

**C19H25ClN2O (±1.4 kJ/mol)**

C=Cc1c(CNC)cccc1/C(=C/[C@@]1(Cl)C[C@@H]2CO[C@@H]2C1)NC: 0.0
C=Cc1c(CNC)cccc1/C(=C/[C@@]1(Cl)C[C@H]2CO[C@H]2C1)NC: 1.5
C=Cc1c(CNC)cccc1/C(=C/[C@@]1(Cl)C[C@H]2CO[C@@H]2C1)NC: 124.3

**C7H12O2S (±0.8 kJ/mol)**

CC(C)[C@@H]1C[C@@H](S)C(=O)O1: 0.0
CC(C)[C@@H]1C[C@H](S)C(=O)O1: 1.1

**C6H13FNOP (±1.9 kJ/mol)**

CP(C)CNC(=O)CCF: 0.0
CO/C(CP(C)C)=N/CF: 87.7